**Computed geometry (isolated molecules, Å, at the energy minimum)**

CCSc1cc(C(F)(F)C(=O)O)ccc1Br, C10H9BrF2O2S:

Rotational constants (GHz): 0.558, 0.222, 0.176

25
C10H9BrF2O2S
C -1.0411 0.5726 -0.8968
S 2.5422 -1.3299 -0.5880
H 2.7435 0.7822 0.5365
Br 1.0963 -3.0507 -2.8435
F -2.8222 2.1156 -0.8997
H -3.4466 0.6139 2.2295
H 1.1017 -0.5763 1.9815
C -1.6994 -0.1759 -1.8620
O -3.3110 0.8631 1.3060
C 0.9160 -0.8474 -1.0370
F -0.8838 2.8019 -0.1774
H 0.7158 0.8528 0.2728
H 2.4344 -1.6542 2.3875
C 2.9091 -0.2569 0.8187
H -2.7016 0.0816 -2.1678
H -1.5180 -1.8504 -3.1991
C 0.2443 -1.5818 -2.0255
H 3.9853 -0.3792 0.9396
C -1.7156 1.7369 -0.2251
H 2.4687 0.0370 2.9065
C -2.0846 1.3838 1.2246
C 0.2459 0.2440 -0.4843
C 2.1820 -0.6360 2.0986
O -1.3215 1.5096 2.1392
C -1.0397 -1.2563 -2.4349

O=C(/C=C\Cl)OCCl, C4H4Cl2O2:

Rotational constants (GHz): 2.372, 0.798, 0.645

12
C4H4Cl2O2
C -0.2373 0.6845 0.1631
H 3.2016 0.5373 0.7743
Cl -2.6805 -1.4380 0.6584
C 2.2449 0.1653 0.4405
C 1.1628 0.9422 0.5408
H 1.3082 1.9261 0.9626
Cl 2.3420 -1.4257 -0.1753
H -1.7350 -1.6040 -1.4783
C -1.7725 -0.8186 -0.7358
O -0.4406 -0.5360 -0.3882
O -1.1113 1.4955 0.3219
H -2.2823 0.0713 -1.0841

Cc1ccc([C@@H](Br)CCO)cc1, C10H13BrO:

Rotational constants (GHz): 0.886, 0.424, 0.325

25
C10H13BrO
H 1.6530 3.1846 -2.7759
H 1.3695 -1.5241 -1.0191
H 2.5857 0.5145 -1.6587
C -0.3703 1.9067 -0.8146
Br -1.3106 -3.0315 -1.4846
C -0.4420 -0.4902 -0.5047
H 0.1482 -0.5783 2.1134
C 1.5616 0.5878 -1.3153
H 2.7307 3.0328 -1.3949
C -1.0585 0.7549 -0.4431
O -1.8005 -1.0346 2.6673
C -0.5466 -2.3833 1.1721
H -2.2123 -1.4521 0.1815
C 1.6838 3.0765 -1.6911
H -1.1346 -3.2610 1.4390
C -1.1800 -1.7058 -0.0347
C -0.4730 -1.4440 2.3582
C 0.8801 -0.5615 -0.9464
C 0.9473 1.8416 -1.2569
H -0.8674 2.8667 -0.7602
H -0.0222 -1.9667 3.2055
H -2.0803 0.8244 -0.0936
H -1.7642 -0.4096 3.3923
H 0.4604 -2.7185 0.9200
H 1.2420 3.9706 -1.2555

CP(C)CC(=C=O)CCO, C7H13O2P:

Rotational constants (GHz): 1.192, 0.918, 0.604

23
C7H13O2P
H 0.3285 2.1634 -1.1587
C -2.8644 0.6596 0.2084
P -1.2108 0.3932 -0.5360
H -2.8258 1.3891 1.0192
O 0.1731 -2.5162 -0.9687
C -0.7156 2.1278 -0.8505
C 1.8702 -1.4468 0.4462
C 1.2397 -0.1018 0.7375
C -0.2392 0.0665 1.0037
O 2.7114 1.8938 0.8620
H -0.3846 -1.7627 -1.1999
H 2.1396 -2.9398 -1.0589
H -3.5562 1.0146 -0.5539
H -3.2459 -0.2839 0.5964
H -0.4229 0.8727 1.7188
H -1.3184 2.5318 -1.6627
H -0.6163 -0.8579 1.4455
H 2.9572 -1.3497 0.4943
H 1.5754 -2.1484 1.2307
C 1.5112 -2.0630 -0.9017
H -0.8500 2.7518 0.0351
H 1.7240 -1.3495 -1.7031
C 2.0199 0.9556 0.7963